Calculated geometry (isolated molecules, Å, at the energy minimum)

27
C11H13NO2
H 5.323 2.095 0.419
C -3.033 0.071 -0.991
H 1.840 1.306 -0.794
H 4.063 -0.023 0.834
H -2.145 -2.607 0.891
C -0.220 -1.525 -1.298
H 1.753 0.961 0.906
C -3.950 0.658 -0.126
H 0.372 -2.097 -2.008
C 4.236 2.073 0.354
O 2.346 -1.735 -0.440
H 4.154 0.302 -0.875
O -1.528 -1.718 -1.496
C 1.665 -0.742 -0.323
C -2.659 -1.695 0.622
C 2.216 0.625 -0.025
H -3.791 -1.557 2.433
H -4.450 1.570 -0.418
C -3.578 -1.100 1.478
C -2.401 -1.096 -0.598
H -4.937 0.534 1.774
H -2.806 0.503 -1.954
C 3.730 0.669 0.061
H 3.838 2.444 1.299
H 3.935 2.770 -0.428
N 0.251 -0.760 -0.405
C -4.223 0.076 1.106

Structure: CCCC(=O)/N=C/Oc1ccccc1

27
C11H13NO2
H 1.547 3.295 -1.358
C 0.266 -2.524 0.333
N 0.988 1.975 0.924
O 0.240 -0.168 0.573
C -0.138 -3.952 2.235
H 0.226 -4.660 0.241
H -1.772 1.491 -1.994
C 0.755 2.548 -1.447
C -0.273 -2.833 3.048
C 0.114 2.446 -0.083
C -1.184 1.763 -2.869
C -0.146 -1.554 2.513
H -0.631 0.881 -3.195
H 1.628 0.361 2.011
C -0.233 2.907 -2.545
H 0.327 3.187 -3.439
C 0.125 -3.794 0.878
H -0.490 -2.949 4.100
C 0.133 -1.418 1.160
C 0.993 0.756 1.225
H -0.241 -4.941 2.655
H 1.255 1.599 -1.656
H -0.802 3.783 -2.233
H -0.286 -0.678 3.131
O -1.003 2.817 0.176
H -1.872 2.039 -3.666
H 0.473 -2.376 -0.717

Structure: CCCC(=O)/N=C\Oc1ccccc1